Calculated conformers (isolated molecules, atoms numbered as in the SMILES, hydrogens last, ±0.4 kJ/mol)

C=CC[C@H](Cc1ccccc1)N=O

conformer: shape | ΔE (kJ/mol)
1: C1-C2-C3-C4 124°; C2-C3-C4-C5 -67°; C3-C4-C5-C6 -55°; C4-C5-C6-C7 -75°; C3-C4-N12-O13 -1° | 0.0
2: C1-C2-C3-C4 116°; C2-C3-C4-C5 -69°; C3-C4-C5-C6 174°; C4-C5-C6-C7 -87°; C3-C4-N12-O13 -113° | 0.8
3: C1-C2-C3-C4 -116°; C2-C3-C4-C5 -175°; C3-C4-C5-C6 66°; C4-C5-C6-C7 75°; C3-C4-N12-O13 -125° | 0.9
4: C1-C2-C3-C4 -120°; C2-C3-C4-C5 -175°; C3-C4-C5-C6 175°; C4-C5-C6-C7 -87°; C3-C4-N12-O13 -115° | 2.2
5: C1-C2-C3-C4 5°; C2-C3-C4-C5 -172°; C3-C4-C5-C6 67°; C4-C5-C6-C7 -105°; C3-C4-N12-O13 -135° | 2.7

C=CC[C@H](Cc1ccncc1)N=O

1: C1-C2-C3-C4 125°; C2-C3-C4-C5 -65°; C3-C4-C5-C6 -56°; C4-C5-C6-C7 106°; C3-C4-N12-O13 -2° | 0.0
2: C1-C2-C3-C4 116°; C2-C3-C4-C5 -69°; C3-C4-C5-C6 174°; C4-C5-C6-C7 -89°; C3-C4-N12-O13 -111° | 0.7
3: C1-C2-C3-C4 -126°; C2-C3-C4-C5 56°; C3-C4-C5-C6 64°; C4-C5-C6-C7 -109°; C3-C4-N12-O13 -127° | 1.4
4: C1-C2-C3-C4 119°; C2-C3-C4-C5 -176°; C3-C4-C5-C6 66°; C4-C5-C6-C7 -106°; C3-C4-N12-O13 -128° | 1.6
5: C1-C2-C3-C4 -116°; C2-C3-C4-C5 -175°; C3-C4-C5-C6 66°; C4-C5-C6-C7 -105°; C3-C4-N12-O13 -124° | 1.7

C=CC[C@H](N=O)c1ccc(F)cc1

1: C1-C2-C3-C4 116°; C2-C3-C4-N5 -180°; C3-C4-N5-O6 115°; C3-C4-C7-C8 60° | 0.0
2: C1-C2-C3-C4 -115°; C2-C3-C4-N5 -177°; C3-C4-N5-O6 112°; C3-C4-C7-C8 -122° | 1.0